## Electron affinities of radicals (computed, gas phase, 298.15 K, ±0.5 kcal/mol)

| radical | anion | electron affinity (kcal/mol) |
| --- | --- | --- |
| [C]#CCC(C)(C)CC | [C-]#CCC(C)(C)CC | 68.2 |